## Bond dissociation enthalpies of CSC(CCC#N)N=O, computed (isolated molecules, 298.15 K, machine-learned potential, ±0.02 eV)

bond,radicals formed,bond dissociation enthalpy (eV)
C-S,[CH3] + N#CCCC([S])N=O,3.328
C-S,C[S] + N#CCC[CH]N=O,1.949
C-C,CS[CH]N=O + [CH2]CC#N,2.631
C-C,[CH2]C(N=O)SC + [CH2]C#N,3.566
C-C,[CH2]CC(N=O)SC + [C]#N,5.221
C-N,CS[CH]CCC#N + [N]=O,1.446
C-H,[CH2]SC(CCC#N)N=O + [H],4.123
C-H,CS[C](CCC#N)N=O + [H],3.016
C-H,CSC([CH]CC#N)N=O + [H],4.332
C-H,CSC(C[CH]C#N)N=O + [H],4.068